**Computed bond dissociation enthalpy by substituent (gas phase, 298.15 K, ±2 kJ/mol)**

substituent: molecule | product | bond dissociation enthalpy (kJ/mol)
ethynyl: C#CCC(=N)OCc1ccc([N+](=O)[O-])cc1 | C#C[CH]C(=N)OCc1ccc([N+](=O)[O-])cc1 + [H] | 358
isopropyl: CC(C)CC(=N)OCc1ccc([N+](=O)[O-])cc1 | CC(C)[CH]C(=N)OCc1ccc([N+](=O)[O-])cc1 + [H] | 389
H: CC(=N)OCc1ccc([N+](=O)[O-])cc1 | [CH2]C(=N)OCc1ccc([N+](=O)[O-])cc1 + [H] | 403
cyclobutyl: N=C(CC1CCC1)OCc1ccc([N+](=O)[O-])cc1 | N=C([CH]C1CCC1)OCc1ccc([N+](=O)[O-])cc1 + [H] | 384
methoxy: COCC(=N)OCc1ccc([N+](=O)[O-])cc1 | CO[CH]C(=N)OCc1ccc([N+](=O)[O-])cc1 + [H] | 368

chloro: NC(CCl)CC=O | N[CH]CCl + [CH2]C=O | 311
acetyl: CC(=O)CC(N)CC=O | CC(=O)C[CH]N + [CH2]C=O | 318
benzyl: NC(CC=O)CCc1ccccc1 | N[CH]CCc1ccccc1 + [CH2]C=O | 321
cyclopropyl: NC(CC=O)CC1CC1 | N[CH]CC1CC1 + [CH2]C=O | 320
aminomethyl: NCCC(N)CC=O | N[CH]CCN + [CH2]C=O | 320

2-thienyl: CC(=O)NCc1cccs1 | [CH2]C(=O)NCc1cccs1 + [H] | 412
cyano: CC(=O)NCC#N | [CH2]C(=O)NCC#N + [H] | 413
isopropyl: CC(=O)NCC(C)C | [CH2]C(=O)NCC(C)C + [H] | 412
trifluoromethoxy: CC(=O)NCOC(F)(F)F | [CH2]C(=O)NCOC(F)(F)F + [H] | 408
dihydroxyboryl: CC(=O)NCB(O)O | [CH2]C(=O)NCB(O)O + [H] | 412